# Geometry and vibrations of C=NC(=O)CC#N, C4H4N2O, calculated (gas phase, Å, at the energy minimum)

Harmonic vibrations (cm^-1): 37, 56, 148, 264, 349, 354, 466, 530, 648, 809, 821, 960, 970, 1084, 1176, 1220, 1260, 1306, 1457, 1513, 1710, 1785, 2303, 3074, 3078, 3148, 3196
Zero-point energy: 202 kJ/mol
Entropy at 298.15 K (vibrations below 60 cm^-1 counted as 60): 356.5 J/(mol K)
Rotational constants (GHz): 4.162, 2.260, 1.629

11
C4H4N2O
C -0.577 -0.038 0.747
H -0.313 2.049 0.365
H -1.120 -1.836 -1.955
C 1.399 1.039 -0.266
H 0.025 -2.178 -0.523
C -0.704 -1.528 -1.004
N 2.262 0.865 -1.015
C 0.302 1.207 0.683
N -1.082 -0.427 -0.499
H 0.690 1.402 1.678
O -0.882 -0.556 1.789